Distorted molecules, calculated positions (Å) and forces (meV/Å, ±9). Atoms in the order of the SMILES, hydrogens last

## Cc1ccc([C@H]2CC[C@H]2c2ccco2)cc1

Energy above the relaxed shape: 1082 meV

32
positions, forces
C 1.470 0.713 3.904 7 -24 -2
C 1.281 0.616 2.417 -6 -2 -41
C 0.651 1.636 1.703 18 -33 -12
C 0.505 1.559 0.325 -4 14 22
C 0.982 0.461 -0.394 27 -27 31
C 0.730 0.405 -1.873 -9 -11 -8
C 1.401 -0.749 -2.650 26 -13 -13
C 0.113 -1.583 -2.488 2 34 -2
C -0.652 -0.269 -2.235 20 -22 10
C -1.741 -0.254 -1.243 -50 31 10
C -2.148 -1.120 -0.280 -14 -244 175
C -3.226 -0.480 0.414 -2359 -1619 3413
C -3.388 0.727 -0.178 -233 91 182
O -2.494 0.885 -1.193 -16 -34 42
C 1.608 -0.559 0.320 -16 10 -26
C 1.753 -0.481 1.701 -15 35 23
H 1.497 -0.275 4.361 -3 6 1
H 0.665 1.282 4.365 -14 7 9
H 2.409 1.214 4.144 8 8 5
H 0.268 2.498 2.234 -8 17 7
H 0.003 2.359 -0.204 -5 7 -7
H 0.857 1.400 -2.297 1 8 -4
H 2.330 -1.153 -2.254 -14 2 -2
H 1.559 -0.468 -3.690 -5 1 8
H 0.147 -2.191 -1.586 -1 -14 8
H -0.214 -2.197 -3.323 -7 -6 -4
H -1.005 0.154 -3.176 -13 5 -4
H -1.729 -2.089 -0.079 4 6 -6
H -3.971 -0.980 1.486 2647 1803 -3825
H -4.063 1.546 -0.015 14 -22 2
H 1.986 -1.432 -0.195 6 1 -3
H 2.241 -1.290 2.230 10 -13 8

## CSc1cccc(C)c1

Energy above the relaxed shape: 10023 meV

19
positions, forces
C 1.411 -3.245 0.781 -4867 3945 4209
S 0.092 -2.724 -0.298 -1023 627 -1531
C -0.157 -0.943 0.032 -2439 -778 459
C -0.991 -0.533 1.078 2070 -1818 2992
C -1.095 0.930 1.274 -6726 -21086 20666
C -0.901 1.759 0.571 8092 2758 -23332
C -0.297 1.495 -0.862 -976 -8575 6149
C -0.068 2.497 -1.783 720 -2048 -4639
C -0.042 -0.025 -1.017 -639 6120 1832
H 2.004 -2.392 0.782 2262 488 -73
H 1.673 -4.203 0.507 896 -1830 153
H 0.710 -2.909 2.022 2502 -1975 -2897
H -1.141 -1.420 2.050 147 3142 -3007
H -1.486 1.160 2.425 795 -447 -2922
H -0.965 2.583 0.722 -1521 17278 3404
H 0.315 3.297 -1.336 202 4223 1471
H -0.866 2.406 -2.483 -1289 1740 -327
H 0.720 2.283 -2.512 468 -670 318
H 0.200 -0.325 -1.946 1329 -1094 -2925

## Fc1ccc(/C=C\C=N\[SiH3])cc1

Energy above the relaxed shape: 1399 meV

22
positions, forces
F -1.190 -0.464 -4.456 -410 159 571
C -1.283 -0.400 -3.102 4229 -2119 -1426
C -2.246 0.213 -2.486 -5038 3400 2511
C -2.352 0.283 -1.026 2828 -2215 -5281
C -1.378 -0.363 -0.317 -607 1319 1970
C -1.525 -0.194 1.148 3872 -459 -178
C -0.452 0.004 1.983 -1379 -468 2833
C 0.997 0.265 1.697 -2543 670 -901
N 1.888 0.411 2.580 -680 -824 255
Si 3.515 0.724 2.177 174 829 2696
C -0.279 -0.932 -0.926 -883 -199 -4065
C -0.233 -0.982 -2.380 46 -423 2529
H -3.019 0.748 -3.102 750 -679 701
H -3.157 0.695 -0.601 -2758 1631 1507
H -2.457 -0.326 1.600 -1363 -18 403
H -0.762 -0.022 3.117 969 231 -2139
H 1.049 0.522 0.622 983 -202 95
H 3.885 1.899 3.035 47 -205 -440
H 4.319 -0.372 2.683 299 -460 -212
H 3.604 1.023 0.833 481 323 -2198
H 0.413 -1.488 -0.386 1166 -639 845
H 0.556 -1.562 -2.853 -180 345 -75

## C[S@](=O)[C@H](C=O)/C=C\C=O

Energy above the relaxed shape: 297 meV

18
positions, forces
C -0.012 2.136 -0.027 -1297 500 95
S 1.498 1.250 0.304 -321 185 495
O 2.294 1.232 -0.932 -15 -106 -225
C 0.692 -0.417 0.533 945 179 508
C 1.851 -1.278 0.991 103 -2143 -1892
O 2.158 -2.329 0.427 -489 1444 820
C 0.033 -0.889 -0.678 2996 -852 -2037
C -1.256 -0.990 -0.922 -584 -551 -1630
C -2.274 -0.685 0.027 -1754 370 1328
O -2.146 -0.041 1.062 94 -258 -477
H -0.506 1.735 -0.920 305 47 59
H -0.761 2.073 0.798 854 -174 -345
H 0.221 3.194 -0.188 210 -325 -9
H 0.030 -0.285 1.369 -421 258 409
H 2.443 -0.937 1.821 217 451 680
H 0.780 -1.213 -1.502 -1379 563 1442
H -1.607 -1.397 -1.890 324 303 716
H -3.277 -1.092 -0.221 211 111 62

## O=CN(Cc1ccccc1)Cc1ccco1

Energy above the relaxed shape: 521 meV

29
positions, forces
O 0.433 1.678 -3.212 -13 12 12
C 1.104 0.987 -2.472 42 -41 -13
N 0.637 0.307 -1.396 30 -330 167
C -0.773 0.365 -1.047 10 41 -55
C -1.007 1.189 0.192 -15 0 31
C -1.458 0.603 1.371 17 36 -9
C -1.646 1.374 2.516 1 -11 4
C -1.381 2.737 2.487 -9 21 29
C -0.929 3.329 1.310 10 -19 -35
C -0.742 2.560 0.169 -9 10 16
C 1.532 -0.411 -0.512 -511 -1214 783
C 1.168 -1.921 -0.327 2870 6608 -7161
C 0.812 -2.646 0.623 -1834 -3680 4987
C 0.629 -3.959 0.080 -131 -814 -224
C 0.916 -3.858 -1.240 -60 -213 -24
O 1.267 -2.584 -1.559 -316 -139 1420
H 2.187 0.848 -2.614 -10 -7 -4
H -1.141 -0.652 -0.899 4 -15 1
H -1.281 0.801 -1.905 -2 -8 18
H -1.662 -0.459 1.393 -10 -22 -3
H -1.997 0.910 3.427 -2 -2 -3
H -1.526 3.337 3.374 3 -13 -18
H -0.728 4.391 1.281 0 1 4
H -0.396 3.015 -0.750 2 1 4
H 1.492 0.015 0.492 25 193 7
H 2.547 -0.282 -0.891 -53 -246 11
H 0.673 -2.327 1.641 -23 -75 22
H 0.324 -4.850 0.600 -2 -3 -2
H 0.915 -4.562 -2.051 -12 -69 33

## CCC(=O)[C@H](O)C1CCC1

Energy above the relaxed shape: 4334 meV

24
positions, forces
C -0.157 -2.065 2.911 5194 670 -4565
C -0.314 -0.883 1.781 -8985 -8455 2255
C -0.227 -1.407 0.437 3090 -2955 -756
O 0.434 -2.426 0.162 -916 934 278
C -0.773 -0.622 -0.621 508 2102 -3217
O -0.573 -1.113 -1.979 3002 -3650 2495
C -0.223 0.845 -0.497 542 -2117 -4882
C -0.490 1.748 -1.721 441 -355 -3425
C 0.906 2.468 -1.545 -1579 -10367 -3566
C 1.299 1.034 -0.807 -1510 4073 3956
H -0.725 -2.926 2.650 -439 -449 89
H -0.284 -1.636 3.814 -972 1049 2980
H 1.037 -2.332 2.871 -2963 184 129
H -1.521 -0.710 1.962 2945 701 -644
H 0.249 -0.161 1.961 4544 6611 1580
H -1.807 -0.617 -0.516 -2116 369 460
H 0.070 -2.025 -1.776 -2554 3552 -751
H -0.746 1.374 0.182 -671 1434 3501
H -0.567 1.204 -2.778 761 650 2376
H -1.350 2.375 -1.819 -807 529 808
H 1.394 2.619 -2.432 1310 636 -1957
H 0.912 3.175 -0.953 16 6915 5802
H 1.855 1.162 0.180 117 -552 -1699
H 1.573 0.309 -1.484 1040 -1511 -1249

## C=C/C=C(\C#N)C(=O)c1ccc(OC)cc1

Energy above the relaxed shape: 568 meV

27
positions, forces
C 1.063 4.498 3.419 -194 158 -1885
C 0.789 3.237 3.044 -449 -402 1363
C 0.220 2.896 1.770 628 847 -507
C -0.096 1.655 1.355 -48 431 -854
C 0.005 0.586 2.255 236 -2619 2276
N 0.082 -0.288 3.049 -154 1743 -1611
C -0.606 1.457 -0.051 -1760 3280 243
O -1.157 2.452 -0.595 1323 -2042 868
C -0.591 0.166 -0.658 -118 -856 -1230
C 0.338 -0.809 -0.357 1480 -943 531
C 0.426 -2.028 -1.045 72 -699 -68
C -0.484 -2.304 -2.092 -664 1152 709
O -0.572 -3.438 -2.787 781 -971 191
C 0.362 -4.473 -2.416 538 1632 -1295
C -1.468 -1.349 -2.419 2163 2543 3173
C -1.477 -0.091 -1.702 -737 -2221 -1843
H 1.445 4.774 4.355 392 14 1210
H 0.977 5.317 2.699 -130 -271 168
H 0.875 2.438 3.799 76 348 -513
H 0.129 3.706 1.042 -131 -288 142
H 1.100 -0.622 0.418 -539 -164 -412
H 1.162 -2.814 -0.744 -665 1094 -248
H 0.252 -4.750 -1.406 -259 -420 1152
H 1.394 -4.136 -2.607 -314 -9 188
H 0.164 -5.256 -3.094 -315 -995 -444
H -2.153 -1.531 -3.161 -1425 -431 -1582
H -2.228 0.628 -2.011 214 89 274

## N=C(CC(F)(F)F)OCOC(F)(F)F

Energy above the relaxed shape: 2669 meV

19
positions, forces
N 1.449 -0.300 -0.992 -10 154 49
C 0.765 0.212 -0.063 321 -607 201
C 1.099 1.404 0.794 -799 1890 -2332
C 2.216 1.353 1.650 -1779 -7945 6875
F 1.655 0.045 2.642 -166 1023 -1239
F 2.306 2.099 2.675 1069 2715 -642
F 3.269 0.684 1.367 1665 1630 -1710
O -0.434 -0.306 0.309 214 377 30
C -0.867 -1.437 -0.402 15 -5 -30
O -1.436 -1.078 -1.648 15 15 -35
C -2.734 -0.726 -1.622 -44 -42 -8
F -3.100 -0.424 -2.853 13 2 17
F -3.517 -1.717 -1.180 14 9 -8
F -2.971 0.325 -0.838 -1 30 11
H 2.322 0.199 -1.117 19 -32 -57
H 0.199 1.783 1.272 380 32 298
H 1.544 2.191 0.191 -953 740 -1460
H -0.031 -2.080 -0.645 12 -8 17
H -1.603 -1.924 0.230 14 22 21